Calculated positions (Å), relaxed molecules. Atoms in the order of the SMILES, hydrogens last

**O=C1C=CC[C@H](Cl)C1**

atom x y z
O1 -0.299 1.500 2.347
C2 -0.279 0.845 1.325
C3 -1.246 1.074 0.236
C4 -1.191 0.382 -0.910
C5 -0.139 -0.647 -1.202
C6 1.089 -0.410 -0.345
Cl7 2.260 -1.746 -0.573
C8 0.718 -0.280 1.119
H9 -2.009 1.818 0.419
H10 -1.939 0.557 -1.674
H11 -0.533 -1.647 -1.000
H12 0.129 -0.625 -2.258
H13 1.606 0.488 -0.681
H14 0.246 -1.209 1.452
H15 1.587 -0.099 1.746

Bonds of each atom but hydrogen, with their lengths:
O1: C2 1.214
C2: O1 1.214, C3 1.474, C8 1.517
C3: C2 1.474, C4 1.340, H9 1.081
C4: C3 1.340, C5 1.500, H10 1.083
C5: C4 1.500, C6 1.516, H11 1.094, H12 1.090
C6: C5 1.516, Cl7 1.791, C8 1.516, H13 1.089
Cl7: C6 1.791
C8: C2 1.517, C6 1.516, H14 1.094, H15 1.087

Angles: O1–C2–C3 122°, O1–C2–C8 122°, C3–C2–C8 116°, C2–C3–C4 122°, C3–C4–C5 123°, C4–C5–C6 111°, C5–C6–Cl7 110°, C5–C6–C8 111°, Cl7–C6–C8 110°, C2–C8–C6 111°

C6 [C@H]: H13, Cl7, C8 anticlockwise seen from C5

**COC/C=C\[C@H](O)c1ccc(C(F)(F)F)cc1**

atom x y z
C1 3.491 -3.040 0.864
O2 3.202 -1.751 0.364
C3 3.091 -0.801 1.417
C4 2.750 0.539 0.835
C5 1.643 0.766 0.125
C6 0.617 -0.301 -0.172
O7 0.987 -1.039 -1.324
C8 -0.754 0.290 -0.385
C9 -1.320 1.071 0.621
C10 -2.579 1.632 0.459
C11 -3.278 1.413 -0.722
C12 -4.655 1.973 -0.909
F13 -4.821 2.489 -2.134
F14 -4.935 2.941 -0.030
F15 -5.598 1.030 -0.763
C16 -2.722 0.637 -1.732
C17 -1.462 0.075 -1.563
H18 3.574 -3.708 0.012
H19 2.695 -3.392 1.526
H20 4.435 -3.040 1.415
H21 4.037 -0.755 1.963
H22 2.318 -1.135 2.121
H23 3.471 1.335 0.962
H24 1.482 1.739 -0.322
H25 0.556 -0.978 0.689
H26 1.847 -1.421 -1.106
H27 -0.771 1.248 1.537
H28 -3.013 2.238 1.241
H29 -3.270 0.473 -2.649
H30 -1.020 -0.527 -2.342

Bonds of each atom but hydrogen, with their lengths:
C1: O2 1.412, H18 1.086, H19 1.094, H20 1.093
O2: C1 1.412, C3 1.423
C3: O2 1.423, C4 1.500, H21 1.093, H22 1.098
C4: C3 1.500, C5 1.335, H23 1.081
C5: C4 1.335, C6 1.510, H24 1.083
C6: C5 1.510, O7 1.417, C8 1.508, H25 1.097
O7: C6 1.417, H26 0.966
C8: C6 1.508, C9 1.394, C17 1.391
C9: C8 1.394, C10 1.388, H27 1.082
C10: C9 1.388, C11 1.390, H28 1.080
C11: C10 1.390, C12 1.498, C16 1.390
C12: C11 1.498, F13 1.340, F14 1.337, F15 1.342
F13: C12 1.340
F14: C12 1.337
F15: C12 1.342
C16: C11 1.390, C17 1.390, H29 1.081
C17: C8 1.391, C16 1.390, H30 1.079

Angles: C1–O2–C3 111°, O2–C3–C4 109°, C3–C4–C5 123°, C4–C5–C6 123°, C5–C6–O7 111°, C5–C6–C8 112°, O7–C6–C8 109°, C6–C8–C9 119°, C6–C8–C17 121°, C9–C8–C17 119°, C8–C9–C10 121°, C9–C10–C11 119°, C10–C11–C12 121°, C10–C11–C16 120°, C12–C11–C16 119°, C11–C12–F13 112°, C11–C12–F14 112°, C11–C12–F15 112°, F13–C12–F14 107°, F13–C12–F15 106°, F14–C12–F15 107°, C11–C16–C17 120°, C8–C17–C16 120°

C6 [C@H]: H25, O7, C8 anticlockwise seen from C5
C4=C5 Z: C3 and C6 on the same side